**Electron affinities of radicals (computed, gas phase, 298.15 K, ±0.03 eV)**

radical: anion, electron affinity (eV)
CSCCCCC[O]: CSCCCCC[O-], 2.112
Cc1ccc(CCC[CH]C(=O)O)cc1: Cc1ccc(CCC[CH-]C(=O)O)cc1, 1.794
Cc1ccc(CCCCC([O])=O)cc1: Cc1ccc(CCCCC(=O)[O-])cc1, 3.514